Distorted molecules: calculated forces (eV/Å, ±0.009) and positions (Å); atoms in the order of the SMILES, hydrogens last

C#CC[C@H](O)[C@@H](O)Cc1ccc(OC)cc1

Energy above the relaxed shape: 7.633 eV

atom Fx Fy Fz x y z
C1 -5.028 1.471 12.847 1.585 -0.636 4.585
C2 4.400 -2.045 -14.207 1.991 -0.749 3.566
C3 4.299 -0.709 -1.346 2.323 -0.951 2.149
C4 1.645 2.281 4.783 1.211 -1.189 1.045
O5 -1.309 -2.061 -2.053 0.510 -2.261 1.570
C6 -4.493 -6.496 2.090 1.796 -1.433 -0.320
O7 11.707 14.548 -13.534 2.487 -2.833 -0.238
C8 3.741 2.620 -0.055 0.494 -1.687 -1.246
C9 12.461 -1.004 -6.578 -0.311 -0.427 -1.379
C10 -12.640 3.475 5.664 -1.353 -0.263 -0.806
C11 7.103 1.521 -3.696 -2.219 0.892 -0.882
C12 -4.137 -3.597 1.663 -1.541 2.036 -1.622
O13 -3.116 3.367 -0.606 -2.140 3.176 -1.761
C14 6.012 -8.633 5.186 -3.582 3.386 -1.256
C15 1.434 -1.807 2.008 -0.416 1.843 -2.396
C16 0.784 0.388 -3.064 0.275 0.667 -2.082
H17 -0.023 0.055 0.355 1.187 -0.521 5.552
H18 -0.560 1.218 -0.113 2.994 -0.153 1.842
H19 -2.767 0.400 0.756 3.283 -1.680 1.992
H20 0.097 -0.826 -0.988 0.634 -0.229 1.163
H21 0.259 0.765 0.415 0.211 -2.204 2.468
H22 2.301 2.232 -1.392 2.463 -0.714 -0.531
H23 -12.398 -11.517 13.084 2.048 -3.249 0.227
H24 -1.110 -1.749 1.041 -0.053 -2.449 -0.828
H25 -0.624 -0.133 -1.202 1.043 -2.031 -2.098
H26 -0.772 -1.742 0.989 -1.714 -0.973 -0.144
H27 -2.856 0.522 1.886 -3.012 0.964 -0.278
H28 -2.034 6.104 -1.929 -3.831 4.278 -1.461
H29 -0.195 0.768 -0.863 -4.162 2.474 -1.435
H30 -1.189 0.874 -2.156 -3.324 3.242 -0.090
H31 -0.112 0.283 -0.156 0.039 2.614 -2.983
H32 -0.876 -0.572 1.170 1.211 0.593 -2.714

CN(C)C(=O)Cc1ccc(N)cc1

Energy above the relaxed shape: 0.361 eV

atom Fx Fy Fz x y z
C1 0.865 -0.152 -2.107 -1.356 2.754 -1.908
N2 0.033 0.212 0.084 -1.203 1.334 -1.691
C3 -1.421 -1.587 0.003 -2.121 0.777 -0.760
C4 1.703 0.259 -0.351 -0.082 0.709 -2.102
O5 -0.953 -0.565 0.451 0.809 1.301 -2.735
C6 0.937 0.106 -1.565 0.136 -0.753 -1.692
C7 0.199 0.215 -0.056 0.535 -0.904 -0.258
C8 0.425 0.004 -0.124 1.476 -0.043 0.302
C9 -0.817 -1.123 0.340 1.889 -0.173 1.616
C10 -0.815 0.133 -1.555 1.336 -1.180 2.438
N11 2.549 1.660 1.352 1.636 -1.307 3.759
C12 -0.152 -1.006 0.789 0.355 -2.003 1.880
C13 -1.504 -0.648 -0.973 -0.001 -1.888 0.558
H14 0.203 0.479 0.871 -1.095 3.320 -1.048
H15 -0.676 -0.206 0.912 -0.668 3.037 -2.750
H16 -0.219 0.008 0.069 -2.373 2.972 -2.208
H17 0.041 1.149 -0.102 -2.073 -0.343 -0.723
H18 0.374 -0.125 0.175 -3.147 1.040 -1.080
H19 0.280 0.237 0.248 -2.002 1.131 0.256
H20 -0.628 0.539 1.002 0.923 -1.130 -2.416
H21 -0.631 -0.358 0.164 -0.726 -1.340 -1.943
H22 -0.169 0.056 -0.015 1.962 0.700 -0.320
H23 0.669 0.646 0.285 2.627 0.465 2.023
H24 -1.599 -0.760 -0.055 2.578 -0.889 3.974
H25 -0.118 -0.543 0.019 1.537 -2.202 4.181
H26 0.394 0.687 -0.424 -0.114 -2.797 2.499
H27 1.029 0.685 0.568 -0.804 -2.557 0.131